Geometry, calculated (isolated molecules, Å, at the energy minimum):

CC(=O)NC/N=C\CF, C5H9FN2O

18
C5H9FN2O
F -1.1495 3.5574 0.7170
H -1.5160 -2.3430 -1.8661
C -0.2694 2.5001 0.5585
C -0.0016 -1.0863 -1.0791
H 0.0128 -2.4123 -2.7309
C 1.0265 -0.0645 0.8674
C -0.4363 -2.3674 -1.7415
O -0.2394 0.0069 -1.5634
C -0.6472 1.4270 1.5457
H 1.3323 0.7175 0.1736
H 1.8622 -0.3106 1.5190
H -0.3456 2.1258 -0.4620
H 0.6891 -2.1178 0.5384
H -0.1552 -3.2550 -1.1797
H -1.5014 1.6787 2.1709
N 0.7083 -1.2263 0.0771
N -0.1064 0.2914 1.7157
H 0.7369 2.8782 0.7394

Rotational constants (GHz): 3.058, 0.854, 0.728

CC(=O)NC/N=C/CN(C)C, C7H15N3O

26
C7H15N3O
C -3.0887 -2.3300 0.2535
H 4.4343 0.0272 0.0378
H 4.0454 1.7485 0.1277
H 1.8758 -1.0026 1.2671
H -2.6354 -2.4509 1.2371
H 0.2282 1.0959 -1.5060
N -2.8810 0.0366 -0.2460
H -2.7862 2.0608 -0.6075
C -2.3826 -1.2143 -0.4741
N 2.4110 0.4824 -0.1593
H -3.5191 0.1521 0.5209
C 1.4445 1.4653 0.2974
H -1.8668 1.0343 -1.7353
C 1.9754 -0.8641 0.1787
H 1.0149 -1.0811 -0.2865
H 1.8457 2.4588 0.0798
C -2.1388 1.1905 -0.6888
O -1.4347 -1.4060 -1.2144
H -2.9552 -3.2515 -0.3034
N -0.9701 1.3943 0.1554
H 1.2524 1.4093 1.3796
H 3.7093 0.6909 1.5149
H 2.7063 -1.5796 -0.1939
C 3.7148 0.7518 0.4153
H -4.1493 -2.1251 0.3844
C 0.1497 1.3063 -0.4344

Rotational constants (GHz): 2.000, 0.540, 0.457